Heats of reaction (computed, isolated molecules, 298.15 K, ±3 kJ/mol):

reaction: type, ΔH (kJ/mol), Gibbs energy of reaction (kJ/mol)
- FC=CC(Cl)C(F)(F)F + hydrogen chloride (Cl) → FC=CCC(F)(F)F + chlorine (ClCl): reverse of the chlorination of a saturated carbon, 99, 96
- FC=CCC(Cl)c1ccccc1 + hydrogen chloride (Cl) → FC=CCCc1ccccc1 + chlorine (ClCl): reverse of the chlorination of a saturated carbon, 125, 122